## Vibrations (computed, isolated molecules, harmonic)

### CO[C@@H]1CCCCC[C@@H]1NC(=O)Nc1nnno1, C10H17N5O3

Vibrational wavenumbers, cm⁻¹: 24, 42, 51, 72, 96, 111, 123, 142, 171, 195, 229, 255, 278, 285, 309, 320, 342, 378, 404, 449, 477, 499, 531, 590, 612, 646, 669, 697, 708, 764, 769, 782, 830, 842, 850, 860, 893, 952, 968, 991, 1011, 1022, 1035, 1041, 1069, 1091, 1115, 1141, 1146, 1156, 1178, 1187, 1204, 1230, 1239, 1257, 1266, 1288, 1312, 1314, 1350, 1371, 1374, 1380, 1392, 1402, 1409, 1414, 1422, 1454, 1479, 1486, 1490, 1491, 1499, 1502, 1508, 1519, 1528, 1561, 1643, 1786, 2981, 3004, 3013, 3031, 3034, 3038, 3042, 3063, 3066, 3068, 3074, 3084, 3090, 3091, 3144, 3521, 3638
Zero-point energy: 7.932 eV
Entropy at 298.15 K (vibrations below 60 cm^-1 counted as 60): 549.2 J/(mol K)
Rotational constants (GHz): 0.731, 0.247, 0.212

### CO[C@@H]1CCCCC[C@H]1NC(=O)Nc1nnno1, C10H17N5O3

Vibrational wavenumbers, cm⁻¹: 24, 40, 54, 84, 92, 109, 110, 140, 171, 204, 225, 227, 273, 280, 311, 322, 366, 386, 391, 436, 466, 503, 527, 533, 585, 613, 642, 666, 733, 762, 766, 776, 835, 845, 856, 864, 901, 971, 979, 984, 1013, 1025, 1041, 1051, 1061, 1115, 1126, 1138, 1147, 1148, 1166, 1189, 1220, 1233, 1238, 1243, 1279, 1295, 1315, 1325, 1340, 1363, 1371, 1387, 1393, 1396, 1406, 1425, 1427, 1457, 1484, 1488, 1490, 1492, 1501, 1502, 1508, 1517, 1530, 1593, 1640, 1786, 3001, 3010, 3012, 3012, 3026, 3039, 3044, 3064, 3068, 3075, 3078, 3084, 3087, 3099, 3140, 3529, 3635
Zero-point energy: 7.930 eV
Entropy at 298.15 K (vibrations below 60 cm^-1 counted as 60): 551.9 J/(mol K)
Rotational constants (GHz): 0.743, 0.227, 0.193

### CO[C@@H]1CCCCC[C@@H]1NC(C)=O, C10H19NO2

Vibrational wavenumbers, cm⁻¹: 33, 50, 64, 80, 106, 129, 150, 166, 212, 250, 269, 281, 316, 348, 385, 412, 456, 469, 527, 600, 625, 653, 690, 746, 772, 856, 866, 925, 935, 965, 976, 1007, 1034, 1045, 1059, 1085, 1090, 1126, 1141, 1163, 1184, 1190, 1194, 1226, 1242, 1263, 1271, 1291, 1322, 1341, 1355, 1370, 1384, 1388, 1400, 1402, 1408, 1418, 1425, 1479, 1480, 1486, 1491, 1494, 1495, 1500, 1509, 1513, 1519, 1547, 1739, 2995, 3001, 3022, 3026, 3030, 3038, 3044, 3055, 3059, 3063, 3070, 3073, 3079, 3087, 3092, 3134, 3134, 3154, 3641
Zero-point energy: 7.822 eV
Entropy at 298.15 K (vibrations below 60 cm^-1 counted as 60): 498.0 J/(mol K)
Rotational constants (GHz): 1.258, 0.521, 0.449

### CO[C@@H]1CCCCC[C@@H]2O[C@@H]3C[C@@H](CN)[C@H]3C[C@@]21F, C15H26FNO2

Vibrational wavenumbers, cm⁻¹: 50, 70, 78, 99, 104, 143, 148, 179, 190, 216, 220, 254, 260, 266, 276, 302, 313, 336, 348, 351, 374, 406, 433, 448, 481, 494, 517, 537, 554, 601, 649, 706, 757, 762, 787, 817, 832, 875, 888, 893, 901, 928, 935, 944, 950, 968, 1000, 1021, 1029, 1036, 1053, 1084, 1108, 1113, 1114, 1125, 1133, 1144, 1154, 1159, 1175, 1178, 1188, 1192, 1205, 1212, 1217, 1232, 1239, 1258, 1265, 1274, 1282, 1299, 1316, 1330, 1339, 1349, 1354, 1365, 1381, 1388, 1390, 1394, 1400, 1404, 1410, 1415, 1423, 1436, 1452, 1481, 1483, 1492, 1493, 1494, 1498, 1502, 1504, 1512, 1514, 1520, 1665, 2973, 2982, 3011, 3013, 3026, 3032, 3037, 3038, 3042, 3044, 3062, 3064, 3068, 3071, 3076, 3078, 3083, 3084, 3087, 3088, 3109, 3135, 3135, 3137, 3497, 3580
Zero-point energy: 10.996 eV
Entropy at 298.15 K (vibrations below 60 cm^-1 counted as 60): 562.2 J/(mol K)
Rotational constants (GHz): 0.567, 0.287, 0.239

### CO[C@@H]1CCCCC[C@@H]2O[C@H]3C[C@H](CN)[C@@H]3C[C@@]21F, C15H26FNO2

Vibrational wavenumbers, cm⁻¹: 26, 55, 62, 94, 125, 141, 147, 154, 184, 208, 222, 241, 246, 256, 263, 285, 313, 336, 351, 355, 372, 391, 404, 456, 472, 492, 516, 546, 563, 615, 679, 741, 770, 785, 797, 807, 835, 852, 864, 871, 897, 920, 927, 952, 962, 973, 1009, 1030, 1040, 1053, 1070, 1080, 1086, 1099, 1106, 1112, 1127, 1144, 1151, 1163, 1169, 1185, 1189, 1191, 1202, 1213, 1221, 1231, 1239, 1258, 1264, 1280, 1290, 1297, 1308, 1318, 1332, 1337, 1353, 1369, 1375, 1387, 1395, 1398, 1401, 1402, 1412, 1428, 1431, 1439, 1450, 1474, 1483, 1487, 1490, 1491, 1496, 1498, 1505, 1517, 1519, 1520, 1659, 2970, 2972, 2996, 3002, 3011, 3030, 3036, 3042, 3043, 3052, 3053, 3064, 3064, 3068, 3071, 3074, 3082, 3086, 3093, 3103, 3116, 3126, 3136, 3147, 3499, 3587
Zero-point energy: 10.986 eV
Entropy at 298.15 K (vibrations below 60 cm^-1 counted as 60): 568.3 J/(mol K)
Rotational constants (GHz): 0.672, 0.238, 0.223

### CO[C@@H]1CCCCCO1, C7H14O2

Vibrational wavenumbers, cm⁻¹: 81, 117, 159, 200, 260, 273, 307, 337, 388, 469, 504, 569, 634, 766, 837, 846, 880, 913, 979, 998, 1028, 1041, 1058, 1115, 1131, 1157, 1172, 1186, 1207, 1230, 1256, 1278, 1303, 1321, 1353, 1381, 1391, 1401, 1404, 1417, 1426, 1477, 1478, 1491, 1495, 1498, 1499, 1521, 1523, 3012, 3016, 3017, 3030, 3033, 3037, 3048, 3068, 3079, 3083, 3088, 3092, 3098, 3146
Zero-point energy: 5.679 eV
Entropy at 298.15 K (vibrations below 60 cm^-1 counted as 60): 386.1 J/(mol K)
Rotational constants (GHz): 3.068, 1.183, 0.953